Calculated geometry (gas phase, Å, at the energy minimum):

37
C12H13F5N4O3
H 1.9989 -0.8397 0.0956
N 0.5478 -2.8823 0.3295
C 0.7659 0.7347 -2.6938
H -1.9366 1.4081 5.8300
C -0.1114 -0.5781 -0.2585
F 4.1465 -1.4819 -2.4578
F 3.4341 -0.2830 -4.0863
H -1.3684 0.9704 -2.8799
F 5.0418 0.4399 -2.8422
C 3.8998 -0.2210 -2.8298
H -0.7258 0.2757 3.9537
C -0.3410 -2.1029 -0.4107
O 0.1251 -0.7242 2.1268
H 0.8742 1.7546 -2.3213
N -1.4748 0.6871 1.3114
C -0.6560 0.2499 -2.4876
C -3.1009 2.0757 2.3821
F -0.2338 -2.4620 -1.7219
H -3.5089 2.3276 1.4101
C 1.7263 -0.1542 -1.9330
F -1.6632 -2.3367 -0.1099
O -0.9936 0.1354 -1.0980
H 0.9975 0.7328 -3.7582
N -3.7029 2.6441 3.4129
N -3.2696 2.3918 4.6510
H 0.2951 -3.8588 0.2737
H -0.8194 -0.7039 -2.9839
O 3.0578 0.4036 -2.0011
H 1.4816 0.8402 -0.0779
H 0.5921 -2.5645 1.2899
C 1.3520 -0.1723 -0.4662
C -1.5555 0.9346 3.7668
H -1.8867 0.9729 0.4354
C -2.2379 1.5691 4.8043
C -2.0098 1.2021 2.4908
C -0.4795 -0.2212 1.1955
H 1.7393 -1.1637 -2.3416

Structure: NC(F)(F)[C@@]1(C(=O)Nc2ccnnc2)C[C@H](OC(F)(F)F)CCO1

51
C17H28F2N2O2
H 0.0574 2.9294 2.3484
H 2.6945 -2.3250 1.2304
H 3.5594 -1.4612 -0.8461
H 4.8120 -0.9382 1.2813
C -2.1224 -0.9707 -2.0467
H -0.7147 0.7857 2.6150
H -0.9498 0.8253 -2.3939
H -1.1811 -1.4777 -1.8290
C 2.0480 2.2346 1.7687
H -2.6777 -1.5747 -0.0418
H 3.4910 1.0807 -0.4192
H 0.1646 1.8826 0.0997
H -4.2552 1.5987 -0.4490
H 1.6091 -2.7536 -0.0584
H -4.4301 -0.8366 -3.1468
H -2.6654 1.0205 -2.6789
C -1.9339 0.5524 -2.0200
H 3.4164 0.6963 3.3506
H -4.0933 -1.3868 -4.6847
C -3.6016 0.7668 -0.1942
H 1.8632 2.8250 0.8709
O -4.1409 -0.3670 -0.8619
H -3.6223 0.6095 0.8881
C -3.1641 -1.3875 -1.0007
C 4.2858 0.0102 1.3867
H 2.0613 -0.6595 -1.2337
H -0.1635 -1.6126 0.9001
F -1.5486 -1.1300 -4.3286
F -2.5531 -2.8189 -3.4314
C -2.5298 -1.4352 -3.4300
H -2.0085 2.1631 -0.5828
C 0.0642 0.7940 0.1654
H 0.8044 -1.6696 2.3529
C 0.8003 2.2007 2.6849
C 3.1920 0.0877 2.4765
H 0.4415 0.3636 -0.7640
H 2.9147 2.6659 2.2677
C 0.7876 -1.2966 1.3297
C 1.9683 -1.9094 0.5306
H 2.8476 -0.8840 2.8178
N 0.2968 0.8087 2.6186
O -1.3051 0.4685 0.3409
C 3.2177 0.3161 0.3097
C -2.1656 1.0783 -0.6127
C 2.2529 0.7610 1.4358
C 0.8244 0.2340 1.3792
H 1.0528 2.4439 3.7162
H 5.0202 0.8083 1.4791
N -3.7392 -0.8876 -3.8823
H -3.6905 -2.2886 -1.3068
C 2.7081 -0.9405 -0.4012

Structure: NC(F)(F)[C@@H]1COC[C@@H](OC[C@@]23CCC[C@@H]4CC[C@@]42CCN3)C1